**Reaction energies, computed (isolated molecules, 298.15 K, ±0.6 kcal/mol)**

| reaction | type | heat of reaction (kcal/mol) | ΔG (kcal/mol) |
| --- | --- | --- | --- |
| C=CCC(=O)OCS + C ⇌ C=CC + CC(=O)OCS | exchange of groups with methane | 1.3 | -1.1 |
| C=CCC(=O)OCS + Cl ⇌ CC(Cl)CC(=O)OCS | addition of hydrogen chloride to the C=C bond | -17.8 | -6.7 |
| CC(C)CNC(=O)OCN + C ⇌ CCC + CCNC(=O)OCN | exchange of groups with methane | 6.4 | 3.8 |
| CC(C)CNC(=O)OCN + O ⇌ CC(C)CNC(=O)O + NCO | hydrolysis of the C(=O)-O bond | 4.7 | 2.8 |
| C=C(C)COP(=O)(O)OC + [H][H] ⇌ COP(=O)(O)OCC(C)C | hydrogenation of the C=C bond | -29.9 | -21.0 |
| C=C(C)COP(=O)(O)OC + O ⇌ COP(=O)(O)OCC(C)CO | addition of water to the C=C bond | -10.7 | 1.8 |